# Enthalpies of isomers (calculated, gas phase, 298.15 K, machine-learned potential, ±0.011 eV)

## C8H14N6O2S

isomer: ΔH relative to the lowest isomer listed (eV)
CC(=O)[C@H]1C[C@H](N)OCN1CNc1nnsn1: 0.000
CC(=O)[C@H]1C[C@@H](N)OCN1CNc1nnsn1: 0.102

## C9H13NO2

C=CC[C@H]1C(=O)NC(=O)[C@@H]1CC: 0.000
C=CC[C@H]1C(=O)NC(=O)[C@H]1CC: 0.106

## C3H4BrNO3

O=[N+]([O-])C/C(O)=C/Br: 0.000
O=[N+]([O-])C/C(O)=C\Br: 0.107

## C10H11NO2

O=C(/C=C/c1ccncc1)CCO: 0.000
O=C(/C=C\c1ccncc1)CCO: 0.228

## C2BrFN2S

Fc1nsc(Br)n1: 0.000
Fc1nc(Br)ns1: 0.167

## C16H23NO5S

COCS(=O)(=O)c1ccccc1C[C@H]1CC[C@@](/C=N/O)(CO)C1: 0.000
COCS(=O)(=O)c1ccccc1C[C@H]1CC[C@](/C=N/O)(CO)C1: 0.115
COCS(=O)(=O)c1ccccc1C[C@H]1CC[C@@](/C=N\O)(CO)C1: 0.143
COCS(=O)(=O)c1ccccc1C[C@H]1CC[C@](/C=N\O)(CO)C1: 0.196